Bond lengths and angles of CC(=O)[C@H]1C(=O)OC[C@H]1CCl, computed (gas phase, atoms numbered as in the SMILES, hydrogens last)

| bond | length (Å) |
| --- | --- |
| C1-C2 | 1.498 |
| C2=O3 | 1.211 |
| C2-C4 | 1.527 |
| C4-C5 | 1.528 |
| C5=O6 | 1.195 |
| C5-O7 | 1.350 |
| O7-C8 | 1.438 |
| C8-C9 | 1.529 |
| C9-C10 | 1.512 |
| C10-Cl11 | 1.788 |
| C9-C4 | 1.528 |

| angle | value (degrees) |
| --- | --- |
| C1-C2-O3 | 123.6 |
| C1-C2-C4 | 115.5 |
| O3-C2-C4 | 120.8 |
| C2-C4-C5 | 106.1 |
| C2-C4-C9 | 115.9 |
| C5-C4-C9 | 102.4 |
| C4-C5-O6 | 127.2 |
| C4-C5-O7 | 109.7 |
| O6-C5-O7 | 123.2 |
| C5-O7-C8 | 110.8 |
| O7-C8-C9 | 105.3 |
| C8-C9-C10 | 113.0 |
| C8-C9-C4 | 102.1 |
| C10-C9-C4 | 117.3 |